**Calculated heats of reaction (gas phase, 298.15 K, ±3 kJ/mol)**

reaction	type	reaction enthalpy (kJ/mol)	ΔG (kJ/mol)
CCNS(=O)(=O)CC + C (methane) ⇌ CC (ethane) + CCNS(C)(=O)=O	exchange of groups with methane	16	12
CCNS(=O)(=O)CC#N + ClCl (chlorine) ⇌ N#CCS(=O)(=O)NCCCl + Cl (hydrogen chloride)	chlorination of a saturated carbon	-121	-117